# Isomers (computed, gas phase, 298.15 K)

## C14H19NO2 (±0.012 eV)

| isomer | enthalpy above the lowest of these (eV) |
| --- | --- |
| CC(C)(C)C(=O)/C=C\[C@@H](O)c1ccc(N)cc1 | 0.048 |
| CC(C)(C)C(=O)/C=C/[C@@H](O)c1ccc(N)cc1 | 0.000 |

## C11H8N4O2 (±0.012 eV)

| isomer | enthalpy above the lowest of these (eV) |
| --- | --- |
| N#C[C@@H]1C[C@@H]1OC(=O)c1cccc2[nH]nnc12 | 0.006 |
| N#C[C@@H]1C[C@H]1OC(=O)c1cccc2[nH]nnc12 | 0.000 |

## C19H36N2O2 (±0.04 eV)

| isomer | enthalpy above the lowest of these (eV) |
| --- | --- |
| CN([C@@H]1CCCC[C@H]2CCNC[C@@H]2C1)[C@H]1CCO[C@@H](CCO)C1 | 0.827 |
| CN(C)C[C@H]1[C@@H](C(=O)OC2CCCCCC2)CCC[C@@H]1N(C)C | 0.000 |

## C20H34OS (±0.014 eV)

| isomer | enthalpy above the lowest of these (eV) |
| --- | --- |
| O[C@@H](C1CCCC1)[C@@H]1CCC[C@@H]2[C@H]3CCCC[C@H]3CCS[C@H]21 | 0.226 |
| O[C@@H](C1CCCC1)[C@@H]1CCC[C@@H]2[C@@H]3CCCC[C@H]3CCS[C@@H]21 | 0.018 |
| O[C@@H](C1CCCC1)[C@@H]1CCC[C@@H]2[C@H]3CCCC[C@H]3CCS[C@@H]21 | 0.008 |
| O[C@@H](C1CCCC1)[C@@H]1CCC[C@@H]2[C@@H]3CCCC[C@@H]3CCS[C@H]21 | 0.000 |

## C12H12ClN (±0.03 eV)

| isomer | enthalpy above the lowest of these (eV) |
| --- | --- |
| Clc1ccc(/C=C/C=N/C2CC2)cc1 | 1.733 |
| C=CC/N=C/C=C/c1ccc(Cl)cc1 | 1.586 |
| ClC/C=C/C=C/C=C/c1ccncc1 | 1.433 |
| Nc1ccc(/C=C/C=C/C=C\Cl)cc1 | 1.118 |
| N#C[C@@H]1CC[C@H](c2ccc(Cl)cc2)C1 | 0.114 |
| N#Cc1ccc([C@@H]2CC[C@H](Cl)C2)cc1 | 0.000 |

## C5H7F3Si (±0.008 eV)

| isomer | enthalpy above the lowest of these (eV) |
| --- | --- |
| C=C([SiH3])/C=C\C(F)(F)F | 0.232 |
| C=C([SiH3])/C=C/C(F)(F)F | 0.000 |